Calculated reaction enthalpies from bond strengths (isolated molecules, 298.15 K, bond dissociation enthalpies in kcal/mol, machine-learned potential, ±0.5 kcal/mol)

CCC(=O)OCO + water, O → methanol, CO + CC(=O)OCO
Broken: C-C in CCC(=O)OCO 86.6, O-H in water, O 118.6
Formed: C-O in methanol, CO 91.8, C-H in CC(=O)OCO 98.5
ΔH = 205.2 - 190.3 = 14.9 kcal/mol

CCC(=O)OCOC + ammonia, N → CCC(=O)OCN + methanol, CO
Broken: C-O in CCC(=O)OCOC 88.8, N-H in ammonia, N 107.2
Formed: C-N in CCC(=O)OCN 90.3, O-H in methanol, CO 104.7
ΔH = 196.0 - 195.0 = 1.0 kcal/mol

CCC(=O)OCSC + bromine, BrBr → hydrogen bromide, Br + CSCOC(=O)CCBr
Broken: H-C in CCC(=O)OCSC 101.8, Br-Br in bromine, BrBr 46.0
Formed: H-Br in hydrogen bromide, Br 87.2, C-Br in CSCOC(=O)CCBr 70.3
ΔH = 147.8 - 157.5 = -9.7 kcal/mol

CCCC(=O)OCCO + hydrogen bromide, Br → CC(Br)CC(=O)OCCO + hydrogen, [H][H]
Broken: C-H in CCCC(=O)OCCO 99.3, Br-H in hydrogen bromide, Br 87.2
Formed: C-Br in CC(Br)CC(=O)OCCO 70.5, H-H in hydrogen, [H][H] 104.1
ΔH = 186.5 - 174.6 = 11.9 kcal/mol